Geometry and vibrations, calculated (isolated molecules, Å, at the energy minimum):

CN(CC=O)N=O, C3H6N2O2:

13
CN(CC=O)N=O
H 0.9896 -0.5868 2.0735
N 1.6793 -0.6720 -0.5329
O -0.8760 1.8732 -0.7226
H -2.1848 0.7375 -1.7484
C -0.6458 -0.5163 -0.7722
C 0.4797 0.1090 1.4108
H -0.3448 -1.0053 -1.7000
H -1.4030 -1.1498 -0.2998
H 0.9795 1.0734 1.4654
N 0.5185 -0.3974 0.0539
H -0.5604 0.2190 1.7013
C -1.2860 0.8107 -1.1106
O 2.6543 -0.4953 0.1813

Vibrational wavenumbers, cm⁻¹: 50, 118, 140, 164, 277, 330, 374, 399, 625, 727, 804, 862, 932, 1052, 1082, 1137, 1209, 1345, 1360, 1395, 1415, 1443, 1456, 1473, 1512, 1523, 1796, 2937, 3028, 3060, 3097, 3136, 3166
Zero-point energy: 259.7 kJ/mol
Entropy at 298.15 K (vibrations below 60 cm^-1 counted as 60): 362.1 J/(mol K)
Rotational constants (GHz): 5.267, 1.764, 1.660

O=C(O)c1ccccc1S, C7H6O2S:

16
O=C(O)c1ccccc1S
H 0.5869 0.4937 -2.8643
O 2.1305 0.6857 -1.7790
C 0.4740 0.1215 -0.1211
C -1.8794 -0.3538 -0.3827
C 0.3232 -0.0898 1.2592
C -0.8969 -0.4276 1.8110
H -2.9688 -0.8278 1.3885
H 1.1897 0.0158 1.8923
O 2.7437 0.5459 0.3517
S -0.7097 0.2038 -2.7011
H -2.7419 -0.4572 -1.0273
C -0.6488 -0.0115 -0.9609
H 3.5689 0.7766 -0.0919
C -2.0054 -0.5608 0.9776
H -0.9853 -0.5876 2.8751
C 1.8194 0.4732 -0.6271

Vibrational wavenumbers, cm⁻¹: 41, 119, 208, 244, 293, 359, 364, 423, 442, 500, 529, 597, 647, 696, 711, 757, 802, 816, 886, 922, 982, 1006, 1064, 1078, 1131, 1170, 1185, 1212, 1297, 1325, 1392, 1467, 1512, 1606, 1643, 1762, 2680, 3181, 3197, 3211, 3233, 3780
Zero-point energy: 301.9 kJ/mol
Entropy at 298.15 K (vibrations below 60 cm^-1 counted as 60): 385.2 J/(mol K)
Rotational constants (GHz): 1.453, 1.215, 0.662

ClC[C@@H]1CCC=C[C@H]1C1CCC1, C11H17Cl:

29
ClC[C@@H]1CCC=C[C@H]1C1CCC1
C 0.9779 -0.3238 1.8453
C 0.6223 0.8014 0.8753
H -1.3421 -1.0852 0.2303
H -1.8712 -1.7260 -2.1099
H 1.0892 -1.1821 -1.9635
H -3.8168 -0.7876 -0.8381
C 1.7692 1.7753 0.6605
C -3.1909 -0.0471 -1.3328
H 0.2632 1.0251 -1.2341
H -1.4464 -0.0895 -2.6519
H -2.0715 1.7303 -0.7102
H 2.6642 -2.2560 -0.5136
C 0.2149 0.2202 -0.4885
Cl 2.3193 2.5331 2.1872
C -1.8716 -0.6739 -1.8338
C -2.3645 0.7592 -0.3066
H 0.1076 -0.9746 1.9497
C 1.1514 -0.8735 -0.9260
H 1.4624 2.5922 0.0131
H 1.1920 0.0866 2.8311
C 2.0200 -1.4822 -0.1138
H 2.2466 -2.0640 1.9230
C -1.2257 -0.2707 -0.4882
H -3.7942 0.5075 -2.0472
H -2.7778 0.8981 0.6901
H 2.6372 1.2865 0.2258
C 2.1595 -1.1447 1.3414
H 3.0965 -0.6027 1.5060
H -0.2207 1.3678 1.2795

Vibrational wavenumbers, cm⁻¹: 55, 66, 83, 116, 152, 182, 206, 264, 288, 340, 366, 448, 467, 544, 573, 634, 710, 753, 766, 788, 805, 829, 894, 908, 911, 938, 941, 962, 986, 992, 1001, 1020, 1044, 1088, 1092, 1113, 1139, 1161, 1167, 1181, 1203, 1228, 1247, 1257, 1263, 1264, 1271, 1286, 1292, 1308, 1339, 1353, 1368, 1386, 1387, 1412, 1432, 1481, 1482, 1490, 1497, 1505, 1516, 1697, 2979, 3016, 3040, 3044, 3046, 3050, 3056, 3068, 3069, 3087, 3102, 3112, 3115, 3132, 3147, 3148, 3169
Zero-point energy: 677.8 kJ/mol
Entropy at 298.15 K (vibrations below 60 cm^-1 counted as 60): 450.9 J/(mol K)
Rotational constants (GHz): 1.300, 0.488, 0.401